## Conformers, calculated (isolated molecules, atoms numbered as in the SMILES, hydrogens last, ±0.4 kJ/mol)

### NCN1C=CNC=C1

conformer: shape | ΔE (kJ/mol)
1: H9-N1-C2-N3 -59°; N1-C2-N3-C4 -65° | 0.0
2: H9-N1-C2-N3 -169°; N1-C2-N3-C4 -161° | 9.2

### C/N=C(/CCO)CCCl

1: N2-C3-C4-C5 -9°; C3-C4-C5-O6 63°; C4-C5-O6-H17 -62°; N2-C3-C7-C8 83°; C3-C7-C8-Cl9 179°; hydrogen bond O6-H···N2 2.08 Å | 0.0
2: N2-C3-C4-C5 11°; C3-C4-C5-O6 -64°; C4-C5-O6-H17 62°; N2-C3-C7-C8 -87°; C3-C7-C8-Cl9 -178°; hydrogen bond O6-H···N2 2.07 Å | 0.3
3: N2-C3-C4-C5 -9°; C3-C4-C5-O6 64°; C4-C5-O6-H17 -63°; N2-C3-C7-C8 73°; C3-C7-C8-Cl9 63°; hydrogen bond O6-H···N2 2.09 Å | 0.9
4: N2-C3-C4-C5 -3°; C3-C4-C5-O6 62°; C4-C5-O6-H17 -65°; N2-C3-C7-C8 -89°; C3-C7-C8-Cl9 179°; hydrogen bond O6-H···N2 2.11 Å | 1.7
5: N2-C3-C4-C5 -17°; C3-C4-C5-O6 66°; C4-C5-O6-H17 -59°; N2-C3-C7-C8 -121°; C3-C7-C8-Cl9 61°; hydrogen bond O6-H···N2 2.05 Å | 1.7